# Bonds broken and formed, calculated (isolated molecules, 298.15 K, bond dissociation enthalpies in kJ/mol, ±2 kJ/mol)

NC(C[N+](=O)[O-])C(F)F + hydrogen sulfide (S) → O=[N+]([O-])CS + NCC(F)F
Broken: C-C in NC(C[N+](=O)[O-])C(F)F 348.5, S-H in hydrogen sulfide (S) 380.5
Formed: C-S in O=[N+]([O-])CS 301.7, C-H in NCC(F)F 389.7
ΔH = 729.0 - 691.4 = 37.6 kJ/mol